# Conformers, calculated (gas phase, atoms numbered as in the SMILES, hydrogens last, machine-learned potential, ±0.1 kcal/mol)

## CC(=O)c1ccc(-c2ccccc2)s1

conformer,shape,energy above the lowest (kcal/mol)
1,C1-C2-C4-C5 1°; C6-C7-C8-C9 28°,0.00
2,C1-C2-C4-C5 179°; C6-C7-C8-C9 -28°,0.76

## CC(=O)c1ccc(-c2cccs2)s1

conformer,shape,energy above the lowest (kcal/mol)
1,C1-C2-C4-C5 0°; C6-C7-C8-C9 179°,0.00
2,C1-C2-C4-C5 180°; C6-C7-C8-C9 179°,0.92
3,C1-C2-C4-C5 179°; C6-C7-C8-C9 20°,1.34

## CC(=O)c1ccc(C#N)s1

conformer,shape,energy above the lowest (kcal/mol)
1,C1-C2-C4-C5 0°,0.00
2,C1-C2-C4-C5 -180°,0.73

## CC(=O)c1ccc(C(F)F)s1

conformer,shape,energy above the lowest (kcal/mol)
1,C1-C2-C4-C5 0°; C6-C7-C8-F9 122°,0.00
2,C1-C2-C4-C5 180°; C6-C7-C8-F9 119°,0.49
3,C1-C2-C4-C5 -179°; C6-C7-C8-F9 103°,1.16

## CC(=O)c1ccc(O)s1

conformer,shape,energy above the lowest (kcal/mol)
1,C1-C2-C4-C5 -1°; C6-C7-O8-H15 180°,0.00
2,C1-C2-C4-C5 0°; C6-C7-O8-H15 1°,0.14
3,C1-C2-C4-C5 179°; C6-C7-O8-H15 0°,1.24
4,C1-C2-C4-C5 179°; C6-C7-O8-H15 179°,1.60

## CC(=O)c1ccc(S(C)(=O)=O)s1

conformer,shape,energy above the lowest (kcal/mol)
1,C1-C2-C4-C5 0°; C6-C7-S8-C9 97°,0.00
2,C1-C2-C4-C5 179°; C6-C7-S8-C9 91°,0.61
3,C1-C2-C4-C5 0°; C6-C7-S8-C9 -1°,4.06
4,C1-C2-C4-C5 180°; C6-C7-S8-C9 0°,4.35